Distorted molecules: calculated positions (Å) and forces (kJ/mol/Å, ±0.9); atoms in the order of the SMILES, hydrogens last

**C=C[C@@H](S)O/C=C\c1ccc(N)cc1**

Energy above the relaxed shape: 135.9 kJ/mol

{"atoms": ["C", "C", "C", "S", "O", "C", "C", "C", "C", "C", "C", "N", "C", "C", "H", "H", "H", "H", "H", "H", "H", "H", "H", "H", "H", "H", "H"],
 "positions": [[-1.461, -2.378, -3.905], [-1.112, -1.264, -3.27], [-1.997, -0.422, -2.401], [-3.534, -1.212, -1.851], [-1.183, 0.01, -1.324], [-1.683, 1.052, -0.597], [-1.081, 1.544, 0.491], [0.152, 1.117, 1.149], [0.563, 1.805, 2.296], [1.72, 1.463, 2.979], [2.513, 0.406, 2.535], [3.711, 0.09, 3.182], [2.116, -0.288, 1.392], [1.015, 0.17, 0.887], [-0.748, -2.895, -4.529], [-2.456, -2.789, -3.823], [-0.109, -0.867, -3.368], [-2.343, 0.454, -2.962], [-2.931, -2.262, -1.281], [-2.613, 1.471, -0.959], [-1.592, 2.383, 0.944], [-0.04, 2.627, 2.661], [2.011, 2.019, 3.861], [4.006, -0.863, 3.055], [3.731, 0.347, 4.155], [2.725, -1.107, 1.029], [0.678, -0.499, -0.169]],
 "forces": [[1.0, 0.5, -0.4], [-1.3, -1.9, 0.1], [0.2, 2.2, 0.0], [-0.8, 0.3, -0.3], [-6.2, 6.1, 0.9], [6.5, -8.5, -2.7], [11.8, -28.8, -22.3], [-158.8, 348.3, 242.5], [-36.3, 79.1, 54.5], [-4.2, 7.7, 6.0], [83.5, -15.6, 58.8], [-7.5, 8.4, 9.1], [363.1, -18.6, 311.8], [-324.5, -570.0, -935.3], [0.2, -0.1, -0.3], [-1.4, -0.5, 0.5], [1.7, 1.2, -0.1], [-0.2, -0.7, 0.0], [0.2, -0.4, 0.2], [-1.1, 0.8, 0.2], [6.6, -2.7, 3.4], [4.4, 6.4, 11.1], [-0.3, -0.7, -1.6], [0.8, -1.2, -0.9], [4.4, 1.3, 1.8], [-33.4, 8.8, -20.9], [92.0, 178.6, 283.9]]}

**N#C[C@@H]1COC(=O)[C@H]1c1ccc(N)cc1**

Energy above the relaxed shape: 70.0 kJ/mol

{"atoms": ["N", "C", "C", "C", "O", "C", "O", "C", "C", "C", "C", "C", "N", "C", "C", "H", "H", "H", "H", "H", "H", "H", "H", "H", "H"],
 "positions": [[-1.179, 1.164, 3.471], [-0.244, 0.96, 2.788], [0.933, 0.602, 1.948], [2.151, 1.365, 2.386], [2.983, 1.429, 1.224], [2.214, 1.357, 0.091], [2.694, 1.41, -0.985], [0.774, 1.108, 0.497], [-0.062, 0.267, -0.367], [0.464, -0.913, -1.026], [-0.272, -1.693, -1.752], [-1.629, -1.523, -1.954], [-2.414, -2.386, -2.779], [-2.212, -0.403, -1.328], [-1.409, 0.421, -0.552], [1.04, -0.448, 1.972], [1.904, 2.371, 2.703], [2.685, 0.851, 3.196], [0.287, 2.14, 0.527], [1.558, -1.036, -0.936], [0.206, -2.572, -2.31], [-2.066, -3.269, -2.904], [-3.386, -2.323, -2.55], [-3.265, -0.214, -1.405], [-1.902, 1.281, -0.037]],
 "forces": [[158.9, -19.4, -117.9], [-107.8, -25.0, 77.7], [-158.4, 179.9, 14.4], [83.2, -33.9, 48.0], [-11.1, 10.8, -0.2], [11.5, -67.4, 97.6], [22.6, 23.2, -94.6], [-88.9, 160.4, 48.0], [41.3, -267.5, -159.8], [327.3, 422.0, 320.3], [-75.7, -470.5, -364.9], [-201.1, 51.0, -10.1], [25.4, 338.9, 106.7], [64.7, -115.1, -36.9], [-115.1, 203.8, 103.8], [32.4, -112.1, -2.8], [-10.3, 18.4, 7.0], [3.5, 24.7, -35.3], [60.5, -102.4, 14.3], [-66.9, -29.2, -19.4], [-57.6, 123.0, 90.5], [75.5, -227.2, -22.1], [-17.7, -28.6, -8.5], [-28.7, 10.4, -6.8], [32.1, -67.8, -48.8]]}

**N#Cc1ccc([C@@H]2CC[C@H](C(N)=O)C2=O)cc1**

Energy above the relaxed shape: 36.7 kJ/mol

{"atoms": ["N", "C", "C", "C", "C", "C", "C", "C", "C", "C", "C", "N", "O", "C", "O", "C", "C", "H", "H", "H", "H", "H", "H", "H", "H", "H", "H", "H", "H"],
 "positions": [[0.268, -6.108, 1.555], [0.367, -4.977, 1.321], [0.491, -3.579, 1.029], [1.193, -3.163, -0.105], [1.313, -1.812, -0.38], [0.737, -0.854, 0.46], [0.878, 0.603, 0.121], [0.3, 1.646, 1.078], [0.247, 2.92, 0.23], [-0.249, 2.432, -1.125], [-1.781, 2.469, -1.237], [-2.26, 1.919, -2.378], [-2.477, 2.989, -0.39], [0.246, 0.99, -1.22], [0.136, 0.282, -2.192], [0.088, -1.355, 1.524], [-0.081, -2.635, 1.879], [1.637, -3.9, -0.759], [1.85, -1.494, -1.262], [1.945, 0.824, -0.015], [-0.718, 1.373, 1.361], [0.889, 1.758, 1.985], [-0.417, 3.671, 0.647], [1.245, 3.346, 0.127], [0.144, 2.988, -1.977], [-1.668, 1.302, -2.91], [-3.257, 1.817, -2.452], [-0.402, -0.562, 2.26], [-0.618, -2.961, 2.758]],
 "forces": [[-0.9, 0.8, 1.1], [3.2, -7.1, -4.4], [2.4, -42.6, 0.0], [-1.3, -3.5, 2.2], [24.2, 8.0, -39.6], [121.4, -20.8, -191.9], [-8.0, -0.1, 18.2], [0.7, -1.5, -0.9], [0.5, 1.7, -0.1], [2.3, -2.1, -1.2], [0.5, -0.3, -1.3], [-3.1, -0.3, -0.1], [-0.5, 0.0, 0.8], [-4.7, -3.1, -4.2], [0.8, 2.0, 3.2], [-265.6, 445.3, 394.0], [26.0, -228.3, -26.9], [-0.4, 0.9, 0.7], [2.5, -4.9, -2.8], [-1.0, -2.7, 1.5], [-0.5, -1.0, 1.2], [-0.4, -0.1, 0.1], [-0.6, 0.2, 0.5], [0.8, 0.2, -0.1], [-0.4, 0.1, 0.9], [0.1, 0.2, 0.3], [2.5, 0.3, 0.0], [99.6, -161.3, -150.1], [-0.3, 19.8, -1.1]]}

**NC[C@@H]1CCC[C@H]1OP(=O)(O)O**

Energy above the relaxed shape: 69.9 kJ/mol

{"atoms": ["N", "C", "C", "C", "C", "C", "C", "O", "P", "O", "O", "O", "H", "H", "H", "H", "H", "H", "H", "H", "H", "H", "H", "H", "H", "H"],
 "positions": [[1.853, 1.0, 1.395], [1.797, 0.974, -0.036], [0.933, -0.135, -0.539], [0.92, -0.338, -2.109], [-0.278, -1.19, -2.278], [-1.338, -0.683, -1.34], [-0.532, -0.056, -0.167], [-0.759, -0.809, 1.062], [-1.451, -0.092, 2.363], [-1.496, -0.991, 3.41], [-2.866, 0.444, 1.807], [-0.643, 1.288, 2.473], [2.429, 1.709, 1.749], [2.2, 0.122, 1.815], [2.79, 0.859, -0.47], [1.391, 1.9, -0.396], [1.324, -1.121, -0.158], [1.822, -0.69, -2.473], [0.746, 0.629, -2.497], [-0.674, -1.234, -3.364], [-0.028, -2.237, -2.029], [-2.029, -1.436, -0.98], [-1.972, 0.07, -1.797], [-0.837, 0.961, -0.004], [-3.538, -0.089, 2.201], [0.291, 1.173, 2.13]],
 "forces": [[-86.6, -157.5, 126.4], [63.1, -38.4, -71.9], [48.3, -200.4, -86.8], [-103.7, 128.9, 261.3], [-112.6, -188.5, -257.4], [3.9, 53.3, 77.8], [-68.2, -85.2, 43.7], [-40.9, 80.1, 61.9], [137.1, 427.0, -622.3], [-41.6, -338.6, 449.0], [128.4, 23.2, 21.1], [-76.4, -123.3, 6.8], [85.8, 117.2, 36.2], [-28.9, 56.2, -63.0], [14.6, 6.9, -17.6], [-16.3, 65.3, -6.8], [-37.3, 80.8, 1.3], [160.9, -85.1, -69.2], [-18.0, 114.2, -83.7], [69.5, 10.5, 152.9], [-5.7, 33.9, -1.7], [13.7, -22.9, 11.9], [10.4, 28.1, -16.6], [-11.9, 52.6, 9.2], [-84.1, -48.1, 31.9], [-3.3, 9.7, 5.6]]}